Reaction enthalpies from bond strengths (computed, isolated molecules, 298.15 K, bond dissociation enthalpies in kJ/mol, from a machine-learned potential, ±2 kJ/mol)

CP(C)COP(=O)(O)O + ClCl (chlorine) -> Cl (hydrogen chloride) + CP(CCl)COP(=O)(O)O; broken H-C in CP(C)COP(=O)(O)O 406.4, Cl-Cl in ClCl (chlorine) 242.0; formed H-Cl in Cl (hydrogen chloride) 431.1, C-Cl in CP(CCl)COP(=O)(O)O 323.5; ΔH 648.4 - 754.6 = -106.2 kJ/mol

CSCOCCc1ccccc1 + F (hydrogen fluoride) -> FCOCCc1ccccc1 + CS (methanethiol); broken C-S in CSCOCCc1ccccc1 298.1, F-H in F (hydrogen fluoride) 570.3; formed C-F in FCOCCc1ccccc1 485.1, S-H in CS (methanethiol) 360.3; ΔH 868.4 - 845.4 = 23.0 kJ/mol